# Geometry, calculated (isolated molecules, Å, at the energy minimum)

37
C13H17BN2O3S
C 0.86 -1.46 -0.05
N 1.61 -1.07 -1.08
H 0.64 3.51 0.05
H -0.82 3.97 2.01
C -0.30 -0.58 0.34
C 2.16 -3.42 0.31
C -2.90 0.91 -0.54
C -0.38 3.85 -0.12
H -3.18 0.98 -1.59
H 5.67 -4.00 -2.53
B 4.19 -3.90 -1.22
H -2.21 4.15 0.94
H -2.89 -0.14 -0.24
N -0.44 0.51 -0.43
H 0.43 -2.87 1.50
C 2.63 -1.86 -1.42
C -1.27 3.61 1.09
H -0.36 4.89 -0.44
C -2.97 1.78 1.68
H 2.38 -4.34 0.85
H -4.00 2.69 -0.00
C 1.09 -2.62 0.68
H -2.96 0.81 2.18
C -1.50 1.49 -0.27
H -4.77 1.20 0.56
H 5.20 -5.56 -0.83
C -3.81 1.69 0.40
O 4.92 -3.45 -2.28
C 2.97 -3.05 -0.76
O 4.44 -5.05 -0.53
H -0.80 1.62 1.78
C -1.56 2.10 1.17
H -3.33 2.53 2.38
O -1.04 -0.87 1.28
S -1.16 2.86 -1.42
H 0.23 0.62 -1.19
H 3.23 -1.52 -2.26

Structure: O=C(N[C@@]12CCC[C@@H]1CCS2)c1ccc(B(O)O)cn1

37
C13H17BN2O3S
O -6.03 0.98 -0.35
H -0.75 3.44 0.95
C 2.46 -1.63 1.98
H 2.27 -3.59 0.97
C 1.92 -2.57 0.86
H 0.23 -0.64 -0.29
O -5.69 3.15 0.45
H -6.64 3.17 0.36
H 0.83 -2.60 0.87
H -3.25 3.78 0.83
H 3.52 -2.13 -0.46
O 1.34 2.12 0.68
H 0.83 -1.90 -1.85
C 0.59 1.21 0.37
C 1.90 -2.10 -1.81
H 2.87 0.55 1.79
H 2.06 -3.10 -2.20
H -5.61 0.16 -0.60
C 2.67 -1.06 -2.65
H -3.54 -0.29 -0.49
H 3.21 -2.12 2.58
B -5.17 1.95 0.08
C -2.97 0.58 -0.16
C -2.80 2.83 0.58
C -1.43 2.66 0.64
C -0.91 1.42 0.30
S 3.12 0.36 -1.55
C 3.05 -0.38 1.26
H 3.59 -1.48 -3.04
H 4.13 -0.49 1.11
C 2.45 -1.92 -0.41
N 0.97 -0.05 0.06
H 1.65 -1.33 2.64
C -3.62 1.77 0.16
H 2.08 -0.69 -3.49
N -1.66 0.39 -0.10
C 2.36 -0.43 -0.10

Structure: O=C(N[C@@]12CCC[C@H]1CCS2)c1ccc(B(O)O)cn1

19
C4H10BNO3
H 0.96 1.83 -1.35
B -0.08 -2.02 -0.30
N -0.21 1.00 1.72
C 0.41 1.92 0.74
O 0.15 -1.72 0.99
O -1.67 0.93 -0.84
H 1.49 0.45 -0.41
H 0.17 -3.90 0.06
C -0.58 0.41 -0.98
H 1.35 2.28 1.15
H -0.02 1.31 2.67
H -1.21 1.02 1.60
H 0.08 -0.78 1.27
C -0.40 -0.99 -1.47
H -1.30 -1.31 -2.00
C 0.67 1.15 -0.54
O -0.02 -3.33 -0.69
H -0.23 2.78 0.54
H 0.44 -1.03 -2.17

Structure: NCCC(=O)CB(O)O

47
C16H29NS
C 0.91 0.91 0.00
H -0.03 3.53 0.12
C 1.84 -0.13 -0.62
H -0.23 -2.98 0.05
H -0.57 -3.97 -3.57
C 0.35 -3.86 -0.23
H -2.82 1.67 1.82
C 1.24 -2.98 -2.98
H 2.93 -2.01 -2.07
H 1.21 -2.30 -3.83
C -0.76 1.08 2.01
H 1.05 2.17 -1.72
C -1.62 3.35 2.45
S 2.08 -3.38 -0.38
H -0.36 1.12 -1.72
C -1.91 2.45 0.08
H 0.45 -0.58 1.45
N 1.12 -1.09 -1.45
C -1.85 2.10 1.57
H -1.09 4.11 1.89
H 1.56 1.57 0.59
C 0.19 1.88 2.92
H -0.22 3.69 4.11
H 0.80 -0.64 -2.30
H -1.27 0.37 2.67
H -1.35 2.35 4.36
C 0.26 1.76 -1.08
H -2.56 3.79 2.78
C -0.16 -3.49 -2.67
H -1.22 -4.81 -1.34
H 0.32 -4.58 0.60
C 1.90 -2.26 -1.81
H 2.64 0.38 -1.19
H -2.66 3.24 -0.03
H -0.81 -2.65 -2.44
H -0.85 -0.27 0.34
C -0.74 2.87 3.61
C -0.09 0.22 0.94
H -2.30 1.59 -0.48
H 2.33 -0.69 0.17
H -0.85 3.55 -1.42
C -0.61 2.91 -0.58
H 0.92 2.44 2.32
H 1.88 -3.82 -3.26
H 0.40 -5.36 -1.76
C -0.19 -4.48 -1.51
H 0.74 1.24 3.61

Structure: C1CC[C@@H](NC[C@H]2CCC[C@@H]3CCC[C@@H]3C2)SC1

33
C13H16N2O2
C -1.96 -0.30 1.37
H 0.05 -1.16 2.98
C 2.61 -3.42 -0.09
H 2.17 0.04 -1.21
H -0.74 1.41 1.86
H 0.60 -2.69 -1.69
H 2.94 0.08 -2.64
H 2.03 -2.48 2.34
C -0.65 -1.63 -0.30
C -0.81 -1.18 1.01
C 1.64 1.63 -2.36
O -1.28 1.46 -0.12
C -2.78 2.08 1.61
C 0.16 -1.50 1.96
O 0.93 1.47 0.36
N 3.55 -4.01 -0.39
H -2.82 -0.50 0.72
C 1.28 -2.24 1.61
H -2.28 -0.49 2.40
H 1.71 1.89 -3.41
C 0.03 1.55 -0.44
C -1.61 1.19 1.25
H 2.28 2.33 -1.80
C 0.20 1.81 -1.91
H -3.63 1.87 0.96
H -0.14 2.83 -2.11
N 2.04 0.24 -2.20
C 1.44 -2.67 0.29
H -0.45 1.13 -2.46
H -3.08 1.91 2.64
C 0.47 -2.37 -0.67
H -1.40 -1.39 -1.04
H -2.50 3.13 1.50

Structure: C[C@@H](Cc1ccc(C#N)cc1)OC(=O)CCN

14
C4H6FNOS
S 2.00 -0.71 -0.37
H -2.39 -0.51 -1.86
C 0.53 0.39 -0.23
H 0.00 -0.98 1.92
C -1.52 0.11 -1.71
H -1.82 1.16 -1.62
C 1.27 0.26 1.03
H 0.65 1.33 -0.75
O -1.24 -1.12 0.31
N 0.71 -0.30 2.17
H 1.41 -0.70 2.78
F 2.04 1.33 1.35
C -0.80 -0.30 -0.46
H -0.85 0.04 -2.56

Structure: CC(=O)[C@@H]1S[C@@]1(N)F